# Heats of reaction (calculated, gas phase, 298.15 K, ±0.03 eV)

reaction: type | ΔH (eV) | ΔG (eV)
- CCCCCCC(C)C + C → CCC + CCCCCCC: exchange of groups with methane | 0.150 | 0.075
- CCCCCCC(C)C + C → CC(C)C + CCCCCC: exchange of groups with methane | 0.071 | 0.021
- CCCCCCC1CC1 + C → CCC + CCCCC1CC1: exchange of groups with methane | 0.095 | 0.026
- CCCCCCC1CC1 + [H][H] → CCCCCCCCC: opening of the three-membered ring with hydrogen | -1.559 | -1.232
- CCCCCCCC + C → CCC + CCCCCC: exchange of groups with methane | 0.093 | 0.031
- CCCCCCCC + C → CC + CCCCCCC: exchange of groups with methane | 0.090 | 0.055
- CCCCCCNC(C)=O + ClCl → CCCCC(Cl)CNC(C)=O + Cl: chlorination of a saturated carbon | -1.403 | -1.363
- CCCCCCNC(C)=O + ClCl → CCC(Cl)CCCNC(C)=O + Cl: chlorination of a saturated carbon | -1.383 | -1.357
- CCCCCCOC(C)=O + O → CC(=O)O + CCCCCCO: hydrolysis of the C(=O)-O bond | 0.204 | 0.136
- CCCCCCOC(C)=O + ClCl → CCCCCCOC(=O)CCl + Cl: chlorination of a saturated carbon | -1.000 | -0.953
- CCCCCCON=O + ClCl → CCCC(Cl)CCON=O + Cl: chlorination of a saturated carbon | -1.355 | -1.323
- CCCCCCON=O + O → CCCCCCO + O=NO: hydrolysis of the nitrite | 0.265 | 0.209